**Vibrations, computed (isolated molecules, harmonic)**

CC(C)[C@H]1[C@@H](C(F)F)CCC[C@@H]1F, C10H17F3:

Vibrational wavenumbers, cm⁻¹: 35, 102, 128, 141, 151, 191, 210, 215, 267, 295, 297, 322, 354, 399, 430, 435, 488, 509, 516, 557, 630, 698, 795, 848, 866, 902, 919, 928, 960, 975, 989, 1004, 1065, 1071, 1085, 1104, 1105, 1120, 1169, 1174, 1178, 1192, 1204, 1239, 1281, 1301, 1317, 1333, 1345, 1364, 1371, 1382, 1394, 1395, 1403, 1410, 1412, 1417, 1435, 1452, 1482, 1496, 1499, 1504, 1509, 1517, 1526, 3019, 3031, 3034, 3041, 3043, 3044, 3050, 3052, 3091, 3095, 3097, 3102, 3103, 3107, 3110, 3125, 3164
Zero-point energy: 689 kJ/mol
Entropy at 298.15 K (vibrations below 60 cm^-1 counted as 60): 463.5 J/(mol K)
Rotational constants (GHz): 0.893, 0.692, 0.503

CC(C)[C@@H]1[C@@H]2[C@H](CC[C@@H]2CS(C)(=O)=O)CS[C@H]1F, C13H23FO2S2:

Vibrational wavenumbers, cm⁻¹: 35, 38, 46, 55, 85, 115, 138, 142, 158, 172, 197, 206, 229, 242, 259, 293, 306, 324, 338, 352, 366, 376, 402, 424, 441, 490, 504, 515, 545, 593, 675, 688, 740, 767, 770, 793, 808, 842, 874, 880, 908, 933, 936, 954, 958, 967, 976, 979, 992, 1002, 1037, 1058, 1081, 1098, 1135, 1142, 1148, 1154, 1178, 1178, 1199, 1205, 1217, 1247, 1251, 1268, 1281, 1291, 1297, 1317, 1322, 1333, 1337, 1348, 1353, 1360, 1366, 1376, 1382, 1403, 1408, 1413, 1416, 1427, 1461, 1464, 1471, 1492, 1495, 1497, 1505, 1513, 1517, 1527, 2990, 3014, 3029, 3035, 3042, 3043, 3046, 3059, 3062, 3066, 3067, 3078, 3096, 3103, 3106, 3110, 3114, 3114, 3117, 3124, 3125, 3168, 3174
Zero-point energy: 925 kJ/mol
Entropy at 298.15 K (vibrations below 60 cm^-1 counted as 60): 588.0 J/(mol K)
Rotational constants (GHz): 0.489, 0.265, 0.230